Computed reaction enthalpies from bond strengths (isolated molecules, 298.15 K, bond dissociation enthalpies in kcal/mol, ±0.6 kcal/mol):

CC(=O)NCCCCCCO + O → OCCCO + CCCNC(C)=O; broken C-C in CC(=O)NCCCCCCO 90.4, O-H in O 118.6; formed C-O in OCCCO 95.9, C-H in CCCNC(C)=O 101.4; ΔH 209.0 - 197.3 = 11.7 kcal/mol

CC(=O)OCCCCCC(=O)O + CCl → CCCCC(=O)O + CC(=O)OCCCl; broken C-C in CC(=O)OCCCCCC(=O)O 90.8, C-Cl in CCl 83.6; formed C-C in CCCCC(=O)O 89.6, C-Cl in CC(=O)OCCCl 84.7; ΔH 174.4 - 174.3 = 0.1 kcal/mol

CC(=O)OCCCCCC=O + Br → O=CCCCBr + CCOC(C)=O; broken C-C in CC(=O)OCCCCCC=O 90.2, Br-H in Br 87.2; formed C-Br in O=CCCCBr 72.0, C-H in CCOC(C)=O 102.9; ΔH 177.4 - 174.9 = 2.5 kcal/mol

CC(=O)OCCCCCCc1ccccc1 + BrBr → BrCCCc1ccccc1 + CC(=O)OCCCBr; broken C-C in CC(=O)OCCCCCCc1ccccc1 89.2, Br-Br in BrBr 46.0; formed C-Br in BrCCCc1ccccc1 72.4, C-Br in CC(=O)OCCCBr 71.6; ΔH 135.2 - 144.0 = -8.8 kcal/mol